# Calculated geometry (isolated molecules, Å, at the energy minimum)

## CP(C)[C@@]12CCSC[C@H]1CCN2, C9H18NPS

30
CP(C)[C@@]12CCSC[C@H]1CCN2
H -0.139 -2.764 0.006
H -2.266 2.555 -0.280
H -1.168 -0.725 2.944
H 1.511 1.659 1.222
P 0.182 -0.749 -1.357
H -2.434 -0.530 0.205
H 1.935 -2.196 -2.140
H 2.233 2.822 -0.828
N 0.312 -0.744 1.430
H 2.209 -1.774 -0.438
C -1.986 -0.011 1.052
C 1.478 1.121 0.269
C -0.989 1.034 0.577
C 1.906 -1.386 -1.412
C 0.269 0.192 0.299
H 2.407 0.555 0.181
H -1.378 -1.997 1.749
C -1.381 1.974 -0.542
C 1.389 2.135 -0.870
C -1.090 -0.955 1.882
H 1.415 1.636 -1.838
H 0.837 -0.312 2.180
H -1.670 -2.260 -0.761
H -1.576 1.439 -1.470
C -0.594 -2.350 -0.893
H -0.422 -3.029 -1.728
H -2.794 0.415 1.645
S -0.071 3.208 -0.792
H 2.606 -0.619 -1.738
H -0.730 1.656 1.444

Rotational constants (GHz): 1.016, 0.663, 0.526

## CP(C)[C@@]12CN[C@@H](Br)[C@H]1CS[C@@H](CCc1ccccc1)[C@H]2N, C17H26BrN2PS

48
CP(C)[C@@]12CN[C@@H](Br)[C@H]1CS[C@@H](CCc1ccccc1)[C@H]2N
C -5.399 -1.897 1.386
H -2.652 -0.481 2.779
C -4.629 -1.022 2.145
H 2.751 -1.109 -0.768
C -3.393 -3.049 0.712
H 1.191 1.301 1.984
C 1.716 -0.754 -0.801
P 0.226 1.775 -0.561
H 0.277 -0.917 -2.272
H -0.306 1.054 -2.886
H 1.272 -2.498 0.283
H 1.231 4.003 -0.871
H -0.723 -2.074 2.471
C -2.611 -2.179 1.470
H -0.817 -3.312 1.224
C 2.770 1.029 0.531
H -5.368 -3.600 0.080
H -1.634 1.841 -2.038
H -2.913 -3.844 0.154
C 1.859 0.794 -0.700
C 0.544 3.373 -1.420
S 1.843 -1.043 1.995
H -1.289 0.163 -1.686
H -5.106 -0.232 2.709
H 1.796 -1.127 -2.808
C -3.247 -1.163 2.185
H 2.779 0.990 2.692
H 4.484 2.380 0.675
C 1.035 -1.438 0.405
N 3.408 2.502 -1.131
C 3.482 2.344 0.264
C -0.486 -1.324 0.469
H 0.899 3.246 -2.443
C 2.780 1.354 -1.787
C -1.112 -2.290 1.475
H -0.894 -1.564 -0.515
H 2.260 1.665 -2.693
C 2.117 0.745 1.862
H 3.580 0.294 0.424
H -0.427 3.870 -1.455
H -0.788 -0.304 0.717
N 1.172 -1.311 -2.034
C -4.777 -2.913 0.669
Br 2.679 3.886 1.328
H -6.474 -1.790 1.357
H 4.203 2.919 -1.583
C -0.827 1.116 -1.929
H 3.521 0.591 -2.066

Rotational constants (GHz): 0.348, 0.107, 0.104

## CP(C)[C@@]12CN[C@@H]([N+](=O)[O-])[C@@H]3NCC[C@@H](CCO)[C@@]31CCCO2, C15H28N3O4P

51
CP(C)[C@@]12CN[C@@H]([N+](=O)[O-])[C@@H]3NCC[C@@H](CCO)[C@@]31CCCO2
H 1.095 1.489 -0.429
H 2.567 0.541 0.436
H -0.158 -1.526 3.676
H 0.979 -2.059 0.299
H -0.838 4.233 -1.502
O -2.084 0.501 0.500
C -0.041 -0.345 -0.526
O 2.956 -1.785 2.453
H 1.693 1.647 -2.778
C 2.029 -0.272 0.911
H -0.609 0.729 2.726
C -0.586 2.107 -1.526
H 2.957 -0.543 -2.992
H -0.829 2.050 -2.590
H -0.352 -1.317 -2.443
N 3.134 -1.152 1.422
C 1.313 0.706 -2.387
H 2.799 -2.001 -1.139
C -0.077 3.501 -1.219
H -0.055 1.693 1.380
C 0.439 1.013 -1.161
C -0.284 -2.314 2.931
H -3.352 -1.066 0.016
C -0.090 0.674 1.770
C -2.245 -0.539 -1.745
H 3.240 0.345 -1.506
O 4.131 -1.227 0.720
H -2.410 -0.366 3.271
C -0.880 -1.179 -1.504
N 2.016 -1.400 -1.358
H 1.253 -0.545 2.727
H 0.688 -2.647 2.577
H -3.635 -0.892 2.111
C -2.758 -1.206 2.669
C 2.481 -0.212 -2.070
P -1.440 -1.871 1.568
H -0.757 -3.161 3.430
H -2.142 0.339 -2.379
C -2.935 -0.165 -0.440
H 1.432 4.629 -1.722
H -3.755 0.531 -0.613
C 1.255 -1.104 -0.162
H 0.098 3.595 -0.142
H -2.892 -1.239 -2.276
O 1.132 3.743 -1.932
H -1.013 -2.175 -1.079
H -1.509 1.993 -0.966
C -0.868 -0.191 0.785
H 0.693 0.261 -3.167
H -3.047 -2.016 3.338
N 1.265 0.195 2.041

Rotational constants (GHz): 0.289, 0.269, 0.182

## CP(C)[C@@]12CN[C@@H]([N+](=O)[O-])[C@@H]3NCC[C@H](CCO)[C@]31CCCO2, C15H28N3O4P

51
CP(C)[C@@]12CN[C@@H]([N+](=O)[O-])[C@@H]3NCC[C@H](CCO)[C@]31CCCO2
C -1.946 -1.395 -2.899
N -0.415 1.735 3.491
H 0.087 -1.211 -2.267
H -3.344 -1.650 2.082
H -3.070 -1.910 -0.413
C 1.883 2.211 -2.380
H 3.160 -1.892 -1.482
H 0.774 2.572 1.514
H 0.766 3.611 -0.185
C 0.025 -0.522 0.404
H 1.381 -1.430 1.829
C 1.978 1.093 0.759
H -1.656 0.035 -0.774
C 1.670 -2.456 -0.014
H -2.871 -1.884 -2.592
H -1.811 -2.708 0.511
H 1.590 3.025 -3.044
H 3.368 -1.140 0.096
P 0.352 1.600 -1.580
N -1.539 -0.642 2.299
C -0.848 -1.592 -1.859
O -2.271 -0.034 -3.121
C 0.362 0.895 2.510
H 2.624 1.817 0.266
O 1.935 -0.342 -1.179
N 1.289 1.768 1.848
C 2.624 -1.464 -0.637
H -1.626 -1.867 -3.833
C -2.693 -1.011 1.488
H 0.872 0.154 3.119
H 2.333 1.421 -2.973
H -1.475 0.492 -2.976
H -1.216 1.091 1.120
O -0.695 1.228 4.566
C 0.764 -1.748 0.985
C -0.088 3.143 -0.678
C -0.657 0.253 1.571
O -0.766 2.844 3.121
H 0.038 -2.437 1.407
H -0.893 2.994 0.038
C -2.217 -1.732 0.242
C -1.171 -0.914 -0.522
H -0.719 -2.668 -1.717
C 1.084 0.404 -0.290
H 2.242 -3.233 0.496
H 2.619 2.594 -1.673
H 1.089 -2.942 -0.794
H -1.840 -0.221 3.168
H -3.273 -0.125 1.187
H -0.451 3.840 -1.435
H 2.640 0.351 1.206

Rotational constants (GHz): 0.319, 0.227, 0.200